**Computed bond lengths and angles (gas phase, atoms numbered as in the SMILES, hydrogens last)**

CC(=O)[C@H](C=O)Cc1cccs1

bond: length (Å)
- C1-C2: 1.499
- C2=O3: 1.212
- C2-C4: 1.524
- C4-C5: 1.512
- C5=O6: 1.206
- C4-C7: 1.545
- C7-C8: 1.496
- C8:C9: 1.367
- C9:C10: 1.423
- C10:C11: 1.364
- C11:S12: 1.714
- S12:C8: 1.722

angle: value (degrees)
- C1-C2-O3: 123.2
- C1-C2-C4: 117.1
- O3-C2-C4: 119.7
- C2-C4-C5: 109.9
- C2-C4-C7: 108.5
- C5-C4-C7: 108.4
- C4-C5-O6: 123.2
- C4-C7-C8: 111.8
- C7-C8-C9: 127.7
- C7-C8-S12: 121.3
- C9-C8-S12: 110.8
- C8-C9-C10: 113.0
- C9-C10-C11: 112.4
- C10-C11-S12: 111.5

CC(=O)C[C@H](C=O)C(C)=O

bond: length (Å)
- C1-C2: 1.503
- C2=O3: 1.211
- C2-C4: 1.516
- C4-C5: 1.521
- C5-C6: 1.514
- C6=O7: 1.205
- C5-C8: 1.530
- C8-C9: 1.498
- C8=O10: 1.211

angle: value (degrees)
- C1-C2-O3: 122.4
- C1-C2-C4: 116.5
- O3-C2-C4: 121.1
- C2-C4-C5: 111.4
- C4-C5-C6: 109.7
- C4-C5-C8: 110.0
- C6-C5-C8: 106.9
- C5-C6-O7: 124.0
- C5-C8-C9: 116.6
- C5-C8-O10: 119.8
- C9-C8-O10: 123.6

CC(=O)C[C@H](C=O)CBr

bond: length (Å)
- C1-C2: 1.504
- C2=O3: 1.213
- C2-C4: 1.511
- C4-C5: 1.515
- C5-C6: 1.513
- C6=O7: 1.205
- C5-C8: 1.517
- C8-Br9: 1.952

angle: value (degrees)
- C1-C2-O3: 122.0
- C1-C2-C4: 116.0
- O3-C2-C4: 121.9
- C2-C4-C5: 113.6
- C4-C5-C6: 111.6
- C4-C5-C8: 114.8
- C6-C5-C8: 110.3
- C5-C6-O7: 124.3
- C5-C8-Br9: 111.6

CC(=O)C[C@H](C=O)CC1CC1

bond: length (Å)
- C1-C2: 1.503
- C2=O3: 1.212
- C2-C4: 1.516
- C4-C5: 1.516
- C5-C6: 1.507
- C6=O7: 1.208
- C5-C8: 1.534
- C8-C9: 1.506
- C9-C10: 1.501
- C10-C11: 1.504
- C11-C9: 1.503

angle: value (degrees)
- C1-C2-O3: 122.3
- C1-C2-C4: 116.4
- O3-C2-C4: 121.3
- C2-C4-C5: 112.2
- C4-C5-C6: 110.4
- C4-C5-C8: 113.9
- C6-C5-C8: 108.4
- C5-C6-O7: 124.3
- C5-C8-C9: 113.4
- C8-C9-C10: 119.2
- C8-C9-C11: 120.0
- C10-C9-C11: 60.1
- C9-C10-C11: 60.0
- C10-C11-C9: 59.9